Reaction enthalpies from bond strengths, computed (gas phase, 298.15 K, bond dissociation enthalpies in kJ/mol, machine-learned potential, ±2 kJ/mol)

CBc1ccc(F)cc1 + hydrogen peroxide, OO → CBO + Oc1ccc(F)cc1; broken B-C in CBc1ccc(F)cc1 503.8, O-O in hydrogen peroxide, OO 209.5; formed B-O in CBO 634.5, C-O in Oc1ccc(F)cc1 464.7; ΔH 713.3 - 1099.2 = -385.9 kJ/mol